Enthalpies of isomers, computed (isolated molecules, 298.15 K):

C6H7N7O (±0.6 kcal/mol)

isomer	relative enthalpy (kcal/mol)
Cc1nnc(/C=N/OC#N)c(NN)n1	85.5
O=C(NCn1cnnc1)c1ncn[nH]1	0.0

C14H18O (±0.2 kcal/mol)

isomer	relative enthalpy (kcal/mol)
Cc1ccc(CO/C=C\C2CCC2)cc1	0.9
Cc1ccc(CO/C=C/C2CCC2)cc1	0.0

C3H7FSi (±0.2 kcal/mol)

isomer	relative enthalpy (kcal/mol)
C=C[SiH2]CF	52.2
FC/C=C/[SiH3]	51.5
F/C=C\C[SiH3]	49.8
C=CC[SiH2]F	0.0